Enthalpies of homolysis (computed, isolated molecules, 298.15 K, ±2 kJ/mol)

CC(=O)Oc1ccc([N+](=O)[O-])[nH]1:

bond: radicals formed, enthalpy of homolysis (kJ/mol)
C-C: [CH3] + O=[C]Oc1ccc([N+](=O)[O-])[nH]1, 405.5
C-O: C[C]=O + [O]c1ccc([N+](=O)[O-])[nH]1, 256.5
C-O: CC([O])=O + O=[N+]([O-])c1cc[c][nH]1, 445.1
C-H: [CH2]C(=O)Oc1ccc([N+](=O)[O-])[nH]1 + [H], 410.6
C-H: CC(=O)Oc1[c]cc([N+](=O)[O-])[nH]1 + [H], 508.0
C-H: CC(=O)Oc1c[c]c([N+](=O)[O-])[nH]1 + [H], 509.7
N-H: CC(=O)OC1=CC=C([N+](=O)[O-])[N]1 + [H], 387.9
C-N: CC(=O)Oc1cc[c][nH]1 + O=[N+][O-], 341.0

COC(CSC)=NCc1ccc(C#N)cc1:

C-O: [CH3] + CSCC([O])=NCc1ccc(C#N)cc1, 302.5
C-O: C[O] + CSC[C]=NCc1ccc(C#N)cc1, 402.7
C-C: CO[C]=NCc1ccc(C#N)cc1 + [CH2]SC, 364.0
C-S: [CH2]C(=NCc1ccc(C#N)cc1)OC + C[S], 276.9
C-S: COC(C[S])=NCc1ccc(C#N)cc1 + [CH3], 315.5
C-N: COC(=[N])CSC + [CH2]c1ccc(C#N)cc1, 283.3
C-C: [CH2]N=C(CSC)OC + N#Cc1cc[c]cc1, 389.1
C-C: COC(CSC)=NCc1cc[c]cc1 + [C]#N, 564.1
C-H: [CH2]OC(CSC)=NCc1ccc(C#N)cc1 + [H], 415.6
C-H: COC([CH]SC)=NCc1ccc(C#N)cc1 + [H], 365.7
C-H: [CH2]SCC(=NCc1ccc(C#N)cc1)OC + [H], 395.6
C-H: COC(CSC)=N[CH]c1ccc(C#N)cc1 + [H], 322.0
C-H: COC(CSC)=NCc1[c]cc(C#N)cc1 + [H], 476.1
C-H: COC(CSC)=NCc1c[c]c(C#N)cc1 + [H], 476.9

COC(=O)C1CCC(OC)C1:

C-O: [CH3] + COC1CCC(C([O])=O)C1, 361.3
C-O: C[O] + COC1CCC([C]=O)C1, 418.2
C-C: CO[C]=O + COC1C[CH]CC1, 382.8
C-O: COC(=O)C1C[CH]CC1 + C[O], 355.4
C-O: COC(=O)C1CCC([O])C1 + [CH3], 348.9
C-H: [CH2]OC(=O)C1CCC(OC)C1 + [H], 415.5
C-H: COC(=O)[C]1CCC(OC)C1 + [H], 373.8
C-H: COC(=O)C1[CH]CC(OC)C1 + [H], 407.5
C-H: COC(=O)C1C[CH]C(OC)C1 + [H], 410.3
C-H: CO[C]1CCC(C(=O)OC)C1 + [H], 398.3
C-H: [CH2]OC1CCC(C(=O)OC)C1 + [H], 399.4
C-H: COC(=O)C1[CH]C(OC)CC1 + [H], 411.3